Computed enthalpies of homolysis (isolated molecules, 298.15 K, ±0.5 kcal/mol):

NC(=O)CNC(=O)C(N)CCl

| bond | radicals formed | enthalpy of homolysis (kcal/mol) |
| --- | --- | --- |
| C-C | N[CH]C(=O)NCC(N)=O + [CH2]Cl | 77.2 |
| C-C | NC(=O)CN[C]=O + N[CH]CCl | 81.8 |
| C-C | N[C]=O + [CH2]NC(=O)C(N)CCl | 82.3 |
| C-N | NC(=O)CNC(=O)[CH]CCl + [NH2] | 85.1 |
| C-Cl | [CH2]C(N)C(=O)NCC(N)=O + [Cl] | 86.0 |
| C-H | N[C](CCl)C(=O)NCC(N)=O + [H] | 86.0 |
| C-H | NC(=O)[CH]NC(=O)C(N)CCl + [H] | 86.1 |
| C-N | [CH2]C(N)=O + [NH]C(=O)C(N)CCl | 96.9 |
| C-H | NC(=O)CNC(=O)C(N)[CH]Cl + [H] | 99.8 |
| C-N | [NH]CC(N)=O + NC([C]=O)CCl | 100.7 |
| C-N | [NH2] + NC(CCl)C(=O)NC[C]=O | 101.7 |
| N-H | [NH]C(CCl)C(=O)NCC(N)=O + [H] | 101.9 |
| N-H | NC(=O)C[N]C(=O)C(N)CCl + [H] | 111.7 |
| N-H | [NH]C(=O)CNC(=O)C(N)CCl + [H] | 115.0 |

NC(=O)CNC(=O)C(N)CO

| bond | radicals formed | enthalpy of homolysis (kcal/mol) |
| --- | --- | --- |
| C-C | N[CH]C(=O)NCC(N)=O + [CH2]O | 77.0 |
| C-C | N[C]=O + [CH2]NC(=O)C(N)CO | 81.7 |
| C-H | N[C](CO)C(=O)NCC(N)=O + [H] | 85.1 |
| C-N | NC(=O)CNC(=O)[CH]CO + [NH2] | 85.2 |
| C-H | NC(=O)[CH]NC(=O)C(N)CO + [H] | 85.8 |
| C-C | NC(=O)CN[C]=O + N[CH]CO | 86.1 |
| C-H | NC(=O)CNC(=O)C(N)[CH]O + [H] | 93.5 |
| C-O | [CH2]C(N)C(=O)NCC(N)=O + [OH] | 97.1 |
| C-N | [CH2]C(N)=O + [NH]C(=O)C(N)CO | 97.4 |
| C-N | [NH]CC(N)=O + NC([C]=O)CO | 99.2 |
| C-N | [NH2] + NC(CO)C(=O)NC[C]=O | 101.0 |
| N-H | [NH]C(CO)C(=O)NCC(N)=O + [H] | 101.6 |
| O-H | NC(=O)CNC(=O)C(N)C[O] + [H] | 107.0 |
| N-H | NC(=O)C[N]C(=O)C(N)CO + [H] | 111.2 |
| N-H | [NH]C(=O)CNC(=O)C(N)CO + [H] | 113.9 |

NC(=O)CNC(=O)C(N)Cc1ccccc1

| bond | radicals formed | enthalpy of homolysis (kcal/mol) |
| --- | --- | --- |
| C-C | N[CH]C(=O)NCC(N)=O + [CH2]c1ccccc1 | 67.4 |
| C-C | N[C]=O + [CH2]NC(=O)C(N)Cc1ccccc1 | 82.3 |
| C-N | NC(=O)CNC(=O)[CH]Cc1ccccc1 + [NH2] | 84.2 |
| C-H | N[C](Cc1ccccc1)C(=O)NCC(N)=O + [H] | 85.6 |
| C-C | NC(=O)CN[C]=O + N[CH]Cc1ccccc1 | 85.6 |
| C-H | NC(=O)[CH]NC(=O)C(N)Cc1ccccc1 + [H] | 87.6 |
| C-H | NC(=O)CNC(=O)C(N)[CH]c1ccccc1 + [H] | 90.5 |
| C-N | [CH2]C(N)=O + [NH]C(=O)C(N)Cc1ccccc1 | 98.1 |
| C-N | [NH]CC(N)=O + NC([C]=O)Cc1ccccc1 | 99.0 |
| C-N | [NH2] + NC(Cc1ccccc1)C(=O)NC[C]=O | 101.4 |
| N-H | [NH]C(Cc1ccccc1)C(=O)NCC(N)=O + [H] | 101.7 |
| C-C | [CH2]C(N)C(=O)NCC(N)=O + [c]1ccccc1 | 105.1 |
| C-H | NC(=O)CNC(=O)C(N)Cc1[c]cccc1 + [H] | 112.0 |
| C-H | NC(=O)CNC(=O)C(N)Cc1c[c]ccc1 + [H] | 112.6 |
| N-H | NC(=O)C[N]C(=O)C(N)Cc1ccccc1 + [H] | 112.9 |
| C-H | NC(=O)CNC(=O)C(N)Cc1cc[c]cc1 + [H] | 112.9 |
| N-H | [NH]C(=O)CNC(=O)C(N)Cc1ccccc1 + [H] | 114.9 |